# Bonds broken and formed (computed, isolated molecules, 298.15 K, bond dissociation enthalpies in kcal/mol, ±0.5 kcal/mol)

C#CCC(C)(OC)OC + hydrogen peroxide (OO) → methanol (CO) + C#CCC(O)(OC)OC
Broken: C-C in C#CCC(C)(OC)OC 89.7, O-O in hydrogen peroxide (OO) 50.1
Formed: C-O in methanol (CO) 91.8, C-O in C#CCC(O)(OC)OC 104.3
ΔH = 139.8 - 196.1 = -56.3 kcal/mol

C#CCC(OC)OC + chlorine (ClCl) → hydrogen chloride (Cl) + C#CCC(Cl)(OC)OC
Broken: H-C in C#CCC(OC)OC 96.9, Cl-Cl in chlorine (ClCl) 57.8
Formed: H-Cl in hydrogen chloride (Cl) 103.0, C-Cl in C#CCC(Cl)(OC)OC 85.5
ΔH = 154.7 - 188.5 = -33.8 kcal/mol